# Calculated electron affinities of radicals (gas phase, 298.15 K, ±1.8 kJ/mol)

{"radical": "CCS[CH]C(N)=O", "anion": "CCS[CH-]C(N)=O", "electron_affinity_kj_per_mol": 170.6}
{"radical": "CCS[CH]C#N", "anion": "CCS[CH-]C#N", "electron_affinity_kj_per_mol": 171.0}
{"radical": "CCS[CH]C(=O)O", "anion": "CCS[CH-]C(=O)O", "electron_affinity_kj_per_mol": 186.8}
{"radical": "CCSCC([NH])=O", "anion": "CCSCC([NH-])=O", "electron_affinity_kj_per_mol": 293.7}
{"radical": "CCSCC([O])=O", "anion": "CCSCC(=O)[O-]", "electron_affinity_kj_per_mol": 335.4}